Geometry and vibrations, calculated (gas phase, Å, at the energy minimum):

CC(C)(C)/C=N\OC(=O)Cc1ccc(N)cc1, C13H18N2O2:

35
CC(C)(C)/C=N\OC(=O)Cc1ccc(N)cc1
H -0.2948 -3.1499 -1.4538
C -1.6380 2.5791 0.1710
C -0.5292 2.8367 0.9805
H 0.5694 0.3715 -0.4249
C -1.8731 0.4342 1.2578
C -2.3084 1.3656 0.3237
H 0.9020 -1.3744 -3.6894
H -0.7616 -1.8137 -0.3915
C 2.0283 -2.0348 -0.5398
H 0.7615 2.1178 2.5238
H -0.0361 0.0752 4.0049
O 1.9919 -1.2328 3.2460
C 1.5722 -1.7835 -2.9340
H -2.9988 3.4312 -1.0695
H 0.0038 3.7728 0.8740
C -0.7650 0.6809 2.0624
H -0.9885 -1.1423 3.1609
C 1.0356 -1.0142 2.5656
H -2.4040 -0.5046 1.3545
H 1.6319 -2.8628 -3.0813
H 2.5644 -1.3604 -3.0963
O 0.9204 -1.3218 1.2405
H 1.9653 0.5272 -1.4998
H 0.3325 0.4824 -2.1700
N -2.0270 3.4904 -0.8142
H -3.1684 1.1477 -0.2967
C -0.1048 1.8999 1.9113
N 2.0541 -2.0127 0.7363
C 1.0519 -1.4448 -1.5363
H 2.8805 -2.5818 -0.9332
C 0.9776 0.0786 -1.3882
H -1.7598 4.4417 -0.6236
C -0.2476 -0.3522 3.0270
C -0.3380 -2.0643 -1.3599
H -1.0005 -1.6822 -2.1378

Harmonic vibrations (cm^-1): 22, 28, 43, 52, 67, 95, 144, 160, 210, 238, 240, 257, 276, 280, 290, 294, 340, 373, 377, 397, 400, 414, 416, 492, 524, 576, 611, 635, 652, 662, 687, 740, 771, 812, 831, 838, 866, 904, 912, 935, 945, 954, 955, 959, 968, 972, 984, 1035, 1059, 1069, 1093, 1144, 1162, 1200, 1231, 1238, 1250, 1260, 1289, 1306, 1326, 1344, 1359, 1361, 1399, 1401, 1430, 1470, 1474, 1483, 1493, 1496, 1505, 1512, 1527, 1561, 1634, 1658, 1676, 1686, 1835, 3028, 3034, 3036, 3058, 3102, 3104, 3105, 3115, 3122, 3140, 3149, 3155, 3165, 3166, 3181, 3183, 3566, 3668
Zero-point energy: 183.9 kcal/mol
Entropy at 298.15 K (vibrations below 60 cm^-1 counted as 60): 558.6 J/(mol K)
Rotational constants (GHz): 0.573, 0.384, 0.268

CCc1cccc2cc(C=O)[nH]c12, C11H11NO:

24
CCc1cccc2cc(C=O)[nH]c12
C -0.2568 0.2258 -0.0106
H -1.8306 -0.3894 3.4272
H 2.0306 -1.5674 -0.7675
O 1.2243 2.3302 -3.2645
H -0.5174 -3.1584 -0.1356
C 0.7664 2.8481 -2.2636
H 1.8328 -2.7001 0.5610
C -1.1964 1.1117 2.0516
C -0.6205 1.3348 0.7888
H -1.1887 -2.2844 1.9986
C 0.2556 2.0811 -1.1441
C -0.2857 2.5058 0.0484
C -1.3876 -0.1896 2.4621
N 0.2717 0.7081 -1.1773
C 1.4993 -2.4639 -0.4484
C -0.4467 -1.1043 0.3943
H 0.7152 3.9420 -2.1530
H 1.7891 -3.2817 -1.1064
H -1.4836 1.9417 2.6818
C -1.0179 -1.2766 1.6417
H -0.4212 3.5324 0.3446
C -0.0151 -2.2517 -0.4725
H -0.3458 -2.0783 -1.5001
H 0.6290 0.1844 -1.9562

Harmonic vibrations (cm^-1): 64, 88, 112, 135, 194, 202, 240, 290, 320, 356, 392, 486, 496, 520, 563, 602, 609, 646, 685, 761, 782, 788, 794, 832, 881, 913, 958, 977, 1006, 1014, 1025, 1076, 1094, 1107, 1159, 1183, 1228, 1269, 1283, 1335, 1362, 1370, 1383, 1400, 1416, 1460, 1468, 1498, 1504, 1516, 1539, 1581, 1639, 1659, 1721, 2979, 3028, 3040, 3083, 3117, 3123, 3172, 3188, 3205, 3248, 3663
Zero-point energy: 122.7 kcal/mol
Entropy at 298.15 K (vibrations below 60 cm^-1 counted as 60): 436.1 J/(mol K)
Rotational constants (GHz): 1.221, 0.649, 0.439

C[Si](C)(C)c1cccc(F)c1C(=O)NC(=O)c1ccncc1S, C16H17FN2O2SSi:

40
C[Si](C)(C)c1cccc(F)c1C(=O)NC(=O)c1ccncc1S
H 3.7437 1.0590 -1.3736
C 1.8662 -0.5024 -0.2181
H 1.9820 -2.8138 0.9380
C -2.6794 -1.1630 -2.5815
H -4.0493 2.6828 0.3160
H -4.0004 -0.8353 -0.9420
H -4.9764 -0.1446 1.0201
H -0.4954 1.3315 2.2172
C 3.9574 -1.6348 0.6664
H 5.8576 -2.4020 1.3073
H -3.3945 -1.7632 -3.1258
F 0.6892 0.0536 -2.9079
C -0.5343 -0.1723 -2.3923
C -0.8539 0.3807 -1.1607
H -1.1221 -1.3320 -4.0807
H -0.7988 -0.4126 2.2074
C 5.3588 -1.6353 0.7267
H -4.3804 0.0041 2.6662
C -1.4218 -0.9347 -3.1226
H -1.6584 0.6311 3.3374
H -3.5718 2.8985 2.0004
O -0.1540 2.4050 -0.1505
N 1.4175 0.8075 -0.2428
C -1.2651 0.5679 2.3210
H -2.4091 3.2156 0.7018
O 1.1253 -1.4587 -0.2967
C 5.5490 0.1816 -0.6315
H 6.2017 0.8702 -1.1498
C 3.3487 -0.6200 -0.0819
H 2.0470 1.5268 0.0790
S 3.1443 -2.8829 1.5977
C 4.1735 0.2891 -0.7476
C 0.1248 1.2726 -0.4788
C -3.0185 -0.6265 -1.3432
C -4.0957 -0.2751 1.6500
Si -2.6630 0.7934 1.0991
C -3.2237 2.5677 1.0199
C -2.1283 0.1648 -0.6078
N 6.1424 -0.7602 0.1085
H -3.8348 -1.3339 1.6558

Harmonic vibrations (cm^-1): 15, 20, 35, 48, 54, 78, 96, 111, 116, 133, 144, 157, 171, 178, 186, 200, 206, 218, 236, 247, 250, 258, 291, 308, 336, 353, 371, 387, 417, 435, 466, 474, 526, 552, 561, 585, 628, 641, 656, 682, 688, 700, 707, 721, 728, 751, 766, 774, 778, 790, 798, 811, 857, 861, 868, 870, 918, 920, 926, 934, 948, 990, 996, 1061, 1068, 1103, 1133, 1146, 1164, 1198, 1222, 1243, 1271, 1283, 1286, 1286, 1294, 1298, 1309, 1329, 1428, 1456, 1462, 1464, 1469, 1470, 1475, 1484, 1491, 1498, 1515, 1580, 1614, 1621, 1645, 1748, 1764, 2695, 3026, 3027, 3029, 3103, 3105, 3107, 3115, 3126, 3137, 3168, 3184, 3187, 3200, 3202, 3219, 3598
Zero-point energy: 187.3 kcal/mol
Entropy at 298.15 K (vibrations below 60 cm^-1 counted as 60): 681.2 J/(mol K)
Rotational constants (GHz): 0.388, 0.133, 0.125

C=CO[C@H](/C=C\Br)c1ccccc1, C11H11BrO:

24
C=CO[C@H](/C=C\Br)c1ccccc1
H 2.1914 0.2206 -0.7921
H 0.2841 1.2331 3.0628
H -1.7219 -1.1161 3.2239
H 0.7871 -2.0722 -4.1277
H -1.7083 1.5190 0.1897
C 0.1780 -0.5048 -0.6429
Br 1.7592 2.9042 1.0492
C 1.6258 -0.9056 -2.5320
O -0.9487 -0.6606 1.4357
C -0.3976 0.5107 3.4831
C -0.8321 -1.2307 -1.2699
C -1.0351 -0.4167 2.7694
H -0.5781 0.5413 4.5454
H -1.7798 -1.3670 -0.7695
H 0.8927 0.2479 1.2229
C -0.0564 0.1606 0.6904
H -1.3956 -2.3611 -3.0008
C 1.4065 -0.3442 -1.2792
C -0.6101 -1.7937 -2.5215
C -0.0547 2.6943 0.5730
H 2.5839 -0.7811 -3.0163
H -0.5437 3.6349 0.3802
C 0.6171 -1.6315 -3.1557
C -0.6639 1.5187 0.4820

Harmonic vibrations (cm^-1): 20, 36, 73, 94, 121, 157, 182, 242, 258, 333, 394, 408, 443, 508, 540, 611, 627, 642, 674, 707, 711, 724, 774, 845, 860, 884, 933, 944, 980, 990, 990, 1007, 1018, 1032, 1051, 1061, 1104, 1173, 1199, 1203, 1232, 1238, 1298, 1322, 1347, 1358, 1362, 1384, 1449, 1489, 1533, 1635, 1654, 1668, 1681, 3061, 3160, 3174, 3178, 3183, 3194, 3204, 3208, 3210, 3234, 3272
Zero-point energy: 119.1 kcal/mol
Entropy at 298.15 K (vibrations below 60 cm^-1 counted as 60): 471.0 J/(mol K)
Rotational constants (GHz): 0.804, 0.395, 0.290

CO[C@](O)(Cc1ccc(F)cc1)c1ccco1, C13H13FO3:

30
CO[C@](O)(Cc1ccc(F)cc1)c1ccco1
H -1.0972 -0.4055 -1.4967
C 2.1806 0.3384 -2.4501
C -2.5978 0.9343 0.1863
H 2.6841 -0.3607 2.1827
H 3.1900 -0.4498 0.4816
H -0.6174 -1.6970 -0.3928
H 2.1441 1.4056 -2.5694
C -0.7399 -0.6195 -0.4901
H 3.5212 -0.4348 -4.0923
C -3.4835 1.4653 1.1210
O 0.5853 1.4189 -0.3960
C 2.6301 -1.8308 -2.6886
C 0.6495 0.0183 -0.3500
C -1.7308 -0.5806 1.8338
H 2.5510 1.0740 1.1402
C -2.6083 -0.0668 2.7790
F -4.3204 1.4492 3.3135
H -4.1738 2.2552 0.8655
H -2.6016 1.3198 -0.8250
C 2.4720 -0.0117 1.1771
C 2.8962 -0.6217 -3.2377
O 1.8022 -1.6992 -1.6166
C 1.5416 -0.3700 -1.4880
O 1.1497 -0.4392 0.8827
H 2.9320 -2.8336 -2.9261
H -2.6324 -0.4388 3.7924
C -1.7139 -0.0903 0.5253
H -0.1014 1.6862 0.2248
C -3.4688 0.9500 2.4017
H -1.0424 -1.3654 2.1118

Harmonic vibrations (cm^-1): 32, 49, 52, 64, 83, 112, 150, 185, 205, 228, 290, 320, 356, 375, 390, 409, 428, 430, 486, 503, 530, 606, 611, 645, 692, 704, 748, 755, 788, 834, 836, 852, 857, 886, 894, 901, 918, 960, 981, 1002, 1026, 1036, 1046, 1099, 1108, 1117, 1171, 1178, 1187, 1199, 1220, 1232, 1235, 1253, 1265, 1271, 1317, 1323, 1346, 1406, 1426, 1449, 1474, 1482, 1500, 1519, 1550, 1552, 1642, 1645, 1658, 3032, 3070, 3106, 3126, 3151, 3179, 3201, 3215, 3217, 3262, 3281, 3292, 3779
Zero-point energy: 148.7 kcal/mol
Entropy at 298.15 K (vibrations below 60 cm^-1 counted as 60): 521.2 J/(mol K)
Rotational constants (GHz): 1.352, 0.223, 0.214

CC(=O)C[C@](O)(C#N)Cc1ccncc1, C11H12N2O2:

27
CC(=O)C[C@](O)(C#N)Cc1ccncc1
H 1.0739 -2.9196 -2.0800
H 3.2130 2.6129 -0.7113
C -0.1016 0.4173 1.7289
O -1.4473 -3.2104 -0.1978
C 2.1740 2.5590 -0.4123
H 2.4508 0.8232 0.8174
H -1.5114 -2.4347 1.5691
C 0.0892 3.4534 -0.5372
C 0.0684 -1.3695 -0.0679
C -0.8144 -0.7398 1.0120
C -0.5572 -2.5805 -0.7332
N -3.0064 0.1774 -0.1471
C -0.4361 2.4906 0.3170
H -0.3646 -2.2253 -2.8095
N 1.3708 3.5021 -0.9090
H -0.5520 4.2253 -0.9421
C -2.0548 -0.2318 0.3672
C -0.0152 -2.9573 -2.0796
H 0.7251 -0.0372 2.2749
O -1.1363 -1.6642 2.0210
H 0.3349 -0.6322 -0.8261
H -0.8012 0.8173 2.4621
H 0.9995 -1.6996 0.4028
C 1.7441 1.5528 0.4439
H -1.4856 2.5132 0.5744
C 0.4050 1.5030 0.8232
H -0.3647 -3.9452 -2.3610

Harmonic vibrations (cm^-1): 30, 44, 58, 72, 101, 134, 154, 165, 200, 240, 318, 331, 345, 374, 387, 407, 481, 504, 558, 567, 621, 652, 665, 679, 741, 761, 817, 838, 859, 872, 890, 928, 982, 990, 1004, 1006, 1010, 1079, 1092, 1095, 1117, 1143, 1205, 1222, 1242, 1249, 1265, 1305, 1350, 1367, 1374, 1404, 1432, 1447, 1450, 1471, 1485, 1493, 1533, 1609, 1649, 1765, 2281, 3037, 3044, 3064, 3099, 3115, 3119, 3168, 3168, 3178, 3186, 3202, 3684
Zero-point energy: 134.3 kcal/mol
Entropy at 298.15 K (vibrations below 60 cm^-1 counted as 60): 502.6 J/(mol K)
Rotational constants (GHz): 1.022, 0.381, 0.350